Calculated proton affinities (gas phase, 298.15 K, ±0.5 kcal/mol)

C#Cc1cccc(C(=O)NCCO)c1

ion formed,atom,proton affinity (kcal/mol)
C#Cc1cccc(C(=[OH+])NCCO)c1,O,223.2

O=NC(CS)c1ccco1

ion formed,atom,proton affinity (kcal/mol)
O=NC(C[SH2+])c1ccco1,S,191.3

CCNC(=O)c1cccc(C#N)c1

ion formed,atom,proton affinity (kcal/mol)
CCNC(=[OH+])c1cccc(C#N)c1,O,210.3
CCNC(=O)c1cccc(C#[NH+])c1,N,194.6

C=CCC(O)Cl

ion formed,atom,proton affinity (kcal/mol)
C=CCC([OH2+])Cl,O,182.0

CCC1CCN(C2CC2)C1

ion formed,atom,proton affinity (kcal/mol)
CCC1CC[NH+](C2CC2)C1,N,231.5

CC(=O)OCNS(=O)(=O)c1cccc(C=O)c1

ion formed,atom,proton affinity (kcal/mol)
CC(=[OH+])OCNS(=O)(=O)c1cccc(C=O)c1,O,204.9
CC(=O)OCNS(=O)(=O)c1cccc(C=[OH+])c1,O,201.8
CC(=O)OCNS(=O)(=[OH+])c1cccc(C=O)c1,O,199.7
CC(=O)[OH+]CNS(=O)(=O)c1cccc(C=O)c1,O,188.3